Calculated reaction energies (isolated molecules, 298.15 K, ±0.03 eV):

| reaction | type | reaction enthalpy (eV) | Gibbs energy of reaction (eV) |
| --- | --- | --- | --- |
| N#Cc1ccc2ccc(CN)cc2n1 + methane, C ⇌ methylamine, CN + Cc1ccc2ccc(C#N)nc2c1 | exchange of groups with methane | 0.179 | 0.082 |
| N#Cc1ccc2ccc(CN)cc2n1 + methane, C ⇌ hydrogen cyanide, C#N + Cc1ccc2ccc(CN)cc2n1 | exchange of groups with methane | 0.204 | 0.159 |
| N#Cc1ccc2ccc(CN)cc2n1 + nitric acid, O[N+](=O)[O-] ⇌ N#Cc1ccc2ccc(CN)c([N+](=O)[O-])c2n1 + water, O | nitration of the aromatic ring with nitric acid | -0.998 | -0.947 |
| N#Cc1ccc2ccc(CN)cc2n1 + chlorine, ClCl ⇌ N#Cc1ccc2ccc(C(N)Cl)cc2n1 + hydrogen chloride, Cl | chlorination of a saturated carbon | -1.449 | -1.404 |
| N#Cc1ccc2ccc(CN)cc2n1 + water, O ⇌ NCc1ccc2ccc(C(N)=O)nc2c1 | addition of water to the C≡N bond | -1.057 | -0.565 |
| N#Cc1ccc2ccc(CN)cc2n1 + chlorine, ClCl ⇌ N#Cc1ccc2cc(Cl)c(CN)cc2n1 + hydrogen chloride, Cl | chlorination of the aromatic ring | -1.248 | -1.212 |
| N#Cc1ccc2ccc(CN)cc2n1 + chlorine, ClCl ⇌ N#Cc1ccc2c(Cl)cc(CN)cc2n1 + hydrogen chloride, Cl | chlorination of the aromatic ring | -1.250 | -1.227 |
| N#Cc1ccc2ccc(CN)cc2n1 + nitric acid, O[N+](=O)[O-] ⇌ N#Cc1ccc2c([N+](=O)[O-])cc(CN)cc2n1 + water, O | nitration of the aromatic ring with nitric acid | -1.120 | -1.060 |
| C#CC1CCN(C(=O)OC)CC1 + hydrogen, [H][H] ⇌ C=CC1CCN(C(=O)OC)CC1 | hydrogenation of the C#C bond to C=C | -1.750 | -1.378 |
| C#CC1CCN(C(=O)OC)CC1 + water, O ⇌ C#CC1CCN(C(=O)O)CC1 + methanol, CO | hydrolysis of the C(=O)-O bond | 0.171 | 0.119 |
| C#CC1CCN(C(=O)OC)CC1 + methane, C ⇌ acetylene, C#C + COC(=O)N1CCC(C)CC1 | exchange of groups with methane | 0.270 | 0.268 |
| C#CC1CCN(C(=O)OC)CC1 + chlorine, ClCl ⇌ C#CC1CCN(C(=O)OC)CC1Cl + hydrogen chloride, Cl | chlorination of a saturated carbon | -1.297 | -1.266 |
| C#CC1CCN(C(=O)OC)CC1 + chlorine, ClCl ⇌ C#CC1CCN(C(=O)OCCl)CC1 + hydrogen chloride, Cl | chlorination of a saturated carbon | -1.269 | -1.238 |